# Calculated geometry (gas phase, Å, at the energy minimum)

## C1CC[C@@]2(O[C@H]3CCSC3)CCCOC[C@H]2C1, C14H24O2S

Rotational constants (GHz): 0.736, 0.265, 0.220

41
C14H24O2S
C -2.1851 2.0307 -0.7479
C -0.7028 2.1946 -1.0554
C 0.1377 1.5568 0.0445
C -0.1830 0.0724 0.2575
O 0.0449 -0.6604 -0.9631
C 1.3575 -0.7318 -1.4817
C 1.9325 -2.1397 -1.3860
C 3.2041 -2.1428 -2.2159
S 2.8615 -1.0816 -3.6693
C 1.3338 -0.3926 -2.9685
C 0.6773 -0.5387 1.3746
C 0.5547 0.1115 2.7545
C -0.6134 -0.4124 3.5853
O -1.7649 -0.7357 2.8345
C -2.1616 0.2393 1.8868
C -1.6876 -0.1389 0.4865
C -2.5206 0.5515 -0.5977
H -2.4271 2.5710 0.1726
H -2.7911 2.4725 -1.5399
H -0.4820 1.7191 -2.0128
H -0.4393 3.2492 -1.1487
H -0.0512 2.0975 0.9736
H 1.2043 1.6755 -0.1611
H 2.0276 -0.0333 -0.9744
H 2.1241 -2.4256 -0.3522
H 1.1965 -2.8293 -1.8020
H 3.4782 -3.1357 -2.5618
H 4.0410 -1.7223 -1.6611
H 1.3082 0.6800 -3.1447
H 0.4587 -0.8533 -3.4239
H 0.4342 -1.6017 1.4417
H 1.7201 -0.4663 1.0590
H 0.4942 1.1943 2.6547
H 1.4656 -0.0794 3.3248
H -0.8642 0.3141 4.3671
H -0.3332 -1.3450 4.0735
H -3.2525 0.2465 1.8889
H -1.8305 1.2366 2.1933
H -1.8535 -1.2164 0.4108
H -3.5798 0.4183 -0.3676
H -2.3332 0.0516 -1.5485

## C1CC[C@@]2(O[C@@H]3N[C@H]4CCC[C@@H]5CCO[C@@]54O3)CCCO[C@H]2C1, C18H29NO4

Rotational constants (GHz): 0.542, 0.164, 0.144

52
C18H29NO4
C 0.2711 0.8297 -4.4247
C 0.5377 -0.5198 -3.7672
C 1.5288 -0.3623 -2.6193
C 1.0411 0.6322 -1.5661
O -0.2293 0.2291 -1.0216
C -0.2631 -0.9085 -0.2275
N -1.6210 -1.4155 -0.2683
C -2.0518 -1.5833 1.1216
C -1.8153 -2.9982 1.6282
C -2.1680 -3.1372 3.1185
C -2.0049 -1.8166 3.8842
C -0.8495 -0.9800 3.3478
C -0.7300 0.3966 4.0289
C -0.9550 1.3859 2.8821
O -1.7133 0.6580 1.9187
C -1.1496 -0.6280 1.8883
O 0.0517 -0.6553 1.1376
C 2.0644 0.8566 -0.4533
C 3.2663 1.6553 -0.9483
C 2.7923 2.9120 -1.6522
O 1.8982 2.5986 -2.7057
C 0.7129 1.9822 -2.2262
C -0.2384 1.8366 -3.3993
H 1.1954 1.2047 -4.8692
H -0.4560 0.7239 -5.2310
H -0.3979 -0.9372 -3.3880
H 0.9335 -1.2274 -4.4969
H 2.4746 0.0114 -3.0156
H 1.7452 -1.3239 -2.1496
H 0.4699 -1.6402 -0.5666
H -2.1753 -0.6944 -0.7127
H -3.0973 -1.2967 1.2245
H -2.3835 -3.6995 1.0195
H -0.7593 -3.2287 1.4703
H -1.5318 -3.9022 3.5648
H -3.1952 -3.4863 3.2289
H -1.8673 -2.0078 4.9493
H -2.9152 -1.2176 3.7918
H 0.0826 -1.5423 3.3982
H -1.5051 0.5071 4.7873
H 0.2356 0.5435 4.5079
H -1.5305 2.2651 3.1577
H -0.0069 1.6993 2.4388
H 1.5626 1.4085 0.3448
H 2.3776 -0.0985 -0.0279
H 3.9065 1.9246 -0.1063
H 3.8702 1.0644 -1.6381
H 2.2909 3.5758 -0.9355
H 3.6184 3.4560 -2.1056
H 0.2605 2.6185 -1.4534
H -1.2050 1.5119 -3.0118
H -0.3726 2.8196 -3.8518

## C1CC[C@@]23C[C@@H]2CNC[C@@H]3C1, C10H17N

Rotational constants (GHz): 2.030, 0.966, 0.759

28
C10H17N
C 1.8448 1.5267 -0.9173
C 2.2949 0.0665 -0.9679
C 1.6795 -0.7517 0.1677
C 0.1788 -0.5993 0.1335
C -0.5593 -1.4935 -0.8220
C -0.7285 -1.6717 0.6690
C -2.0654 -1.2761 1.2909
N -2.2523 0.1494 1.5583
C -1.7547 0.9810 0.4687
C -0.2495 0.8457 0.2759
C 0.3218 1.6554 -0.8820
H 2.2514 2.0712 -1.7710
H 2.2564 1.9963 -0.0186
H 1.9821 -0.3706 -1.9205
H 3.3840 0.0095 -0.9321
H 1.9561 -1.8042 0.0766
H 2.0632 -0.3966 1.1299
H 0.0241 -2.2245 -1.3646
H -1.4088 -1.1009 -1.3649
H -0.2473 -2.5397 1.1027
H -2.1993 -1.8053 2.2335
H -2.8765 -1.5958 0.6321
H -1.7433 0.3933 2.3997
H -2.0067 2.0225 0.6749
H -2.2898 0.7017 -0.4433
H 0.2138 1.2209 1.2001
H -0.1033 1.2845 -1.8197
H 0.0337 2.7054 -0.7895

## C1CC[C@@]23C[C@H]2CNC[C@H]3C1, C10H17N

Rotational constants (GHz): 1.844, 1.040, 0.846

28
C10H17N
C -0.3604 -1.7119 -1.7147
C -1.4754 -0.6553 -1.6602
C -1.2302 0.3806 -0.5440
C 0.2704 0.5030 -0.3513
C 0.8420 1.6498 -1.1527
C 0.8601 1.6838 0.3615
C 0.0983 1.9348 1.6341
N 0.4067 0.7331 2.4534
C 0.3248 -0.5881 1.7956
C 0.7902 -0.7561 0.2991
C 0.1801 -2.0277 -0.3215
H -0.7269 -2.6160 -2.2020
H 0.4638 -1.3360 -2.3248
H -2.4387 -1.1415 -1.4956
H -1.5379 -0.1520 -2.6260
H -1.6850 1.3388 -0.7972
H -1.7157 0.0438 0.3724
H 0.1148 2.1941 -1.7388
H 1.8291 1.6066 -1.5926
H 1.8819 1.4503 0.6546
H 0.4206 2.8033 2.2074
H -0.9765 2.0111 1.4771
H 1.3441 0.8533 2.8131
H -0.7174 -0.9062 1.8391
H 0.8779 -1.2845 2.4271
H 1.8813 -0.7869 0.2501
H -0.6384 -2.3939 0.3061
H 0.9165 -2.8302 -0.3693

## C1CC[C@@]23CC[C@H]2CC[C@@H]3C1, C11H18

Rotational constants (GHz): 1.647, 1.122, 0.820

29
C11H18
C -0.8928 -2.1579 1.0076
C -0.6725 -2.1091 -0.5208
C -0.7487 -0.7147 -1.1915
C 0.2339 0.1333 -0.3756
C 1.6438 -0.1811 -1.0267
C 1.4186 1.1360 -1.8631
C 0.6189 1.5787 -0.6161
C -0.4089 2.4451 0.0985
C -0.3296 1.6723 1.4641
C -0.4194 0.1946 1.0242
C -0.1493 -1.0692 1.8108
H -1.9596 -2.0315 1.2110
H -0.6251 -3.1549 1.3616
H 0.3183 -2.5173 -0.7342
H -1.3877 -2.7855 -0.9924
H -0.4728 -0.8186 -2.2428
H -1.7654 -0.3178 -1.1549
H 1.7309 -1.1134 -1.5816
H 2.4880 -0.0694 -0.3477
H 0.8112 0.9370 -2.7434
H 2.2946 1.7197 -2.1364
H 1.4636 1.6926 0.0793
H -0.1407 3.4946 0.2061
H -1.4130 2.3736 -0.3244
H -1.1435 1.9285 2.1424
H 0.6113 1.9261 1.9566
H -1.4889 0.1228 0.7903
H -0.5374 -1.0386 2.8311
H 0.9222 -1.2756 1.8681